Enthalpies of isomers of C9H7NOS, calculated (gas phase, 298.15 K, ±0.2 kcal/mol)

isomer: ΔH relative to the lowest isomer listed (kcal/mol)
C#C[C@@H]1NC(=O)[C@@H]1c1cccs1: 0.4
C#C[C@@H]1NC(=O)[C@H]1c1cccs1: 0.0